**Proton affinities (calculated, isolated molecules, 298.15 K, from a machine-learned potential, ±0.5 kcal/mol)**

C#Cc1cccc(C(=O)NCCl)c1:

ion formed	atom	proton affinity (kcal/mol)
C#Cc1cccc(C(=[OH+])NCCl)c1	O	208.9

CP(C)(=O)CC=CCC(N)=O:

ion formed	atom	proton affinity (kcal/mol)
CP(C)(=[OH+])CC=CCC(N)=O	O	234.5

COC(=O)c1scnc1OC:

ion formed	atom	proton affinity (kcal/mol)
COC(=O)c1sc[nH+]c1OC	N	214.7
COC(=[OH+])c1scnc1OC	O	213.9
COc1ncsc1C(=O)[OH+]C	O	192.7

O=C(Nc1cnccn1)C1CCCc2nncnc21:

ion formed	atom	proton affinity (kcal/mol)
O=C(Nc1cncc[nH+]1)C1CCCc2nncnc21	N	222.5
[OH+]=C(Nc1cnccn1)C1CCCc2nncnc21	O	218.3
O=C(Nc1c[nH+]ccn1)C1CCCc2nncnc21	N	218.3
O=C(Nc1cnccn1)C1CCCc2n[nH+]cnc21	N	217.1
O=C(Nc1cnccn1)C1CCCc2[nH+]ncnc21	N	215.9
O=C(Nc1cnccn1)C1CCCc2nnc[nH+]c21	N	214.7

CC(CCO)CC1CC1:

ion formed	atom	proton affinity (kcal/mol)
CC(CC[OH2+])CC1CC1	O	198.4

CC(=O)c1cc(=O)c2ccccc2o1:

ion formed	atom	proton affinity (kcal/mol)
CC(=[OH+])c1cc(=O)c2ccccc2o1	O	196.3

CC(=O)Nc1cocc1Br:

ion formed	atom	proton affinity (kcal/mol)
CC(=[OH+])Nc1cocc1Br	O	208.2